## Deprotonation enthalpies of CC(CCCO)C(N)=O (calculated, isolated molecules, 298.15 K, ±2 kJ/mol)

ion formed	atom	deprotonation enthalpy (kJ/mol)
CC(CCCO)C([NH-])=O	N	1463.6
C[C-](CCCO)C(N)=O	C	1523.4